# Tautomeric equilibria (computed, gas phase, 298.15 K, ±0.018 eV)

{"tautomer_a": "O=CC1CCC(CO)C1", "tautomer_b": "OC=C1CCC(CO)C1", "delta_h_a_to_b_ev": 0.390, "delta_g_a_to_b_ev": 0.342, "b_at_equilibrium": "<1"}